A distorted molecule, calculated positions (Å) and forces (eV/Å, ±0.009). Atoms in the order of the SMILES, hydrogens last

CO/C(Cc1ccncc1)=N/CCC#N:

Energy above the relaxed shape: 1.645 eV

atom x y z Fx Fy Fz
C1 0.227 3.146 -1.609 -2.994 -3.978 1.392
O2 0.451 1.699 -1.731 1.325 0.113 0.662
C3 0.530 0.989 -0.567 -1.724 -0.953 -2.005
C4 0.743 -0.486 -0.807 4.896 1.857 -2.752
C5 -0.365 -1.391 -0.727 -3.324 2.247 -1.895
C6 -0.225 -2.647 -0.323 -0.599 -2.789 0.708
C7 -1.329 -3.537 -0.279 1.977 -1.384 0.425
N8 -2.524 -3.190 -0.632 -1.152 -0.634 -0.215
C9 -2.658 -1.968 -1.089 -2.299 3.333 -1.046
C10 -1.679 -0.984 -1.193 1.481 -1.645 1.346
N11 0.156 1.469 0.513 0.126 3.318 -0.598
C12 0.148 0.802 1.700 -1.959 -1.902 3.187
C13 1.291 1.218 2.634 -0.183 -1.229 -0.048
C14 2.562 0.854 2.048 3.250 -1.306 -1.355
N15 3.578 0.476 1.567 -2.674 1.054 1.182
H16 0.305 3.461 -2.559 0.285 1.305 -3.136
H17 0.859 3.606 -0.956 1.753 1.036 1.795
H18 -0.809 3.144 -1.259 0.185 0.944 0.057
H19 1.375 -0.499 -1.868 -1.971 -0.305 2.254
H20 1.565 -0.727 -0.138 -0.071 -0.519 0.328
H21 0.740 -2.983 -0.060 0.867 -0.519 0.438
H22 -1.215 -4.619 0.000 0.159 1.288 -0.054
H23 -3.701 -1.607 -1.376 1.288 -0.917 0.351
H24 -1.886 0.031 -1.487 -0.074 -0.024 -0.207
H25 0.158 -0.300 1.582 0.086 0.276 0.239
H26 -0.838 1.030 2.281 1.584 -0.299 -1.016
H27 1.217 0.745 3.619 -0.133 -0.010 -0.250
H28 1.276 2.255 2.770 -0.102 1.641 0.216